Deprotonation enthalpies (calculated, gas phase, 298.15 K, ±1.9 kJ/mol):

SC1C=COC=C1

| ion formed | atom | deprotonation enthalpy (kJ/mol) |
| --- | --- | --- |
| [S-]C1C=COC=C1 | S | 1462.0 |

C#CC1C=CCCC1

| ion formed | atom | deprotonation enthalpy (kJ/mol) |
| --- | --- | --- |
| [C-]#CC1C=CCCC1 | C | 1585.8 |

C#CC1C=CCCC1CC(C)=O

| ion formed | atom | deprotonation enthalpy (kJ/mol) |
| --- | --- | --- |
| C#CC1C=CCCC1[CH-]C(C)=O | C | 1512.4 |
| C#CC1C=CCCC1CC([CH2-])=O | C | 1523.6 |
| [C-]#CC1C=CCCC1CC(C)=O | C | 1552.6 |

C#CC1C=CCCC1S(C)=O

| ion formed | atom | deprotonation enthalpy (kJ/mol) |
| --- | --- | --- |
| [C-]#CC1C=CCCC1S(C)=O | C | 1531.7 |
| C#CC1C=CCCC1S([CH2-])=O | C | 1547.4 |
| C#CC1C=CCC[C-]1S(C)=O | C | 1559.2 |

C#CC1CC=CCC1

| ion formed | atom | deprotonation enthalpy (kJ/mol) |
| --- | --- | --- |
| [C-]#CC1CC=CCC1 | C | 1587.0 |